**Reaction enthalpies from bond strengths (calculated, isolated molecules, 298.15 K, bond dissociation enthalpies in kcal/mol, ±0.5 kcal/mol)**

CC(=O)C(C)CCCN + hydrogen fluoride (F) → NCF + CCC(C)C(C)=O: ΔH 4.0 kcal/mol
  broken: C-C in CC(=O)C(C)CCCN 82.8, F-H in hydrogen fluoride (F) 136.3
  formed: C-F in NCF 113.6, C-H in CCC(C)C(C)=O 101.5